Proton affinities (computed, isolated molecules, 298.15 K, machine-learned potential, ±0.5 kcal/mol)

CC(=O)C1(C#N)CCN1

{"ion_formed": "CC(=O)C1(C#N)CC[NH2+]1", "atom": "N", "proton_affinity_kcal_per_mol": 213.5}
{"ion_formed": "CC(=O)C1(C#[NH+])CCN1", "atom": "N", "proton_affinity_kcal_per_mol": 188.5}

O=C(OCCCO)c1cnsc1

{"ion_formed": "O=C(OCCCO)c1c[nH+]sc1", "atom": "N", "proton_affinity_kcal_per_mol": 208.9}
{"ion_formed": "OCCCOC(=[OH+])c1cnsc1", "atom": "O", "proton_affinity_kcal_per_mol": 208.5}
{"ion_formed": "O=C([OH+]CCCO)c1cnsc1", "atom": "O", "proton_affinity_kcal_per_mol": 191.0}

C=C(C)C(N)C(=O)NC

{"ion_formed": "C=C(C)C([NH3+])C(=O)NC", "atom": "N", "proton_affinity_kcal_per_mol": 225.2}
{"ion_formed": "C=C(C)C(N)C(=[OH+])NC", "atom": "O", "proton_affinity_kcal_per_mol": 223.8}

C=C(CN)COC=CC#N

{"ion_formed": "C=C(C[NH3+])COC=CC#N", "atom": "N", "proton_affinity_kcal_per_mol": 228.7}
{"ion_formed": "C=C(CN)COC=CC#[NH+]", "atom": "N", "proton_affinity_kcal_per_mol": 204.6}

CCNS(=O)(=O)c1cccc(F)c1

{"ion_formed": "CCNS(=O)(=[OH+])c1cccc(F)c1", "atom": "O", "proton_affinity_kcal_per_mol": 196.2}